**Computed bond lengths and angles (isolated molecules, atoms numbered as in the SMILES, hydrogens last)**

CC(=O)NC(=S)NCCl:

bond	length (Å)
C1-C2	1.504
C2=O3	1.218
C2-N4	1.377
N4-C5	1.396
C5=S6	1.650
C5-N7	1.343
N7-C8	1.418
C8-Cl9	1.799

angle	value (degrees)
C1-C2-O3	122.3
C1-C2-N4	114.4
O3-C2-N4	123.3
C2-N4-C5	129.1
N4-C5-S6	119.0
N4-C5-N7	114.7
S6-C5-N7	126.3
C5-N7-C8	122.4
N7-C8-Cl9	112.3

CC(=O)NC(=S)NCF:

bond	length (Å)
C1-C2	1.504
C2=O3	1.218
C2-N4	1.377
N4-C5	1.396
C5=S6	1.650
C5-N7	1.345
N7-C8	1.419
C8-F9	1.383

angle	value (degrees)
C1-C2-O3	122.1
C1-C2-N4	114.4
O3-C2-N4	123.4
C2-N4-C5	129.3
N4-C5-S6	118.6
N4-C5-N7	114.6
S6-C5-N7	126.8
C5-N7-C8	122.8
N7-C8-F9	110.7

CC(=O)NC(=S)NCO:

bond	length (Å)
C1-C2	1.504
C2=O3	1.217
C2-N4	1.377
N4-C5	1.393
C5=S6	1.665
C5-N7	1.329
N7-C8	1.452
C8-O9	1.395

angle	value (degrees)
C1-C2-O3	122.7
C1-C2-N4	114.1
O3-C2-N4	123.1
C2-N4-C5	128.6
N4-C5-S6	118.5
N4-C5-N7	116.3
S6-C5-N7	125.2
C5-N7-C8	121.2
N7-C8-O9	113.0

CC(=O)NC(=S)NN(C)C:

bond	length (Å)
C1-C2	1.505
C2=O3	1.219
C2-N4	1.373
N4-C5	1.404
C5=S6	1.658
C5-N7	1.334
N7-N8	1.400
N8-C9	1.458
N8-C10	1.458

angle	value (degrees)
C1-C2-O3	122.0
C1-C2-N4	114.6
O3-C2-N4	123.5
C2-N4-C5	129.6
N4-C5-S6	117.5
N4-C5-N7	114.2
S6-C5-N7	128.3
C5-N7-N8	126.9
N7-N8-C9	113.0
N7-N8-C10	112.9
C9-N8-C10	113.5

CC(=O)NC(=S)NOC(F)(F)F:

bond	length (Å)
C1-C2	1.503
C2=O3	1.217
C2-N4	1.379
N4-C5	1.395
C5=S6	1.635
C5-N7	1.359
N7-O8	1.389
O8-C9	1.372
C9-F10	1.329
C9-F11	1.315
C9-F12	1.320

angle	value (degrees)
C1-C2-O3	123.1
C1-C2-N4	113.9
O3-C2-N4	123.0
C2-N4-C5	129.0
N4-C5-S6	120.5
N4-C5-N7	112.7
S6-C5-N7	126.8
C5-N7-O8	115.7
N7-O8-C9	109.7
O8-C9-F10	111.5
O8-C9-F11	105.9
O8-C9-F12	112.6
F10-C9-F11	109.2
F10-C9-F12	107.8